# Bond lengths and angles, calculated (gas phase, atoms numbered as in the SMILES, hydrogens last)

## C1CC[C@@]23CCC[C@@H]2SCC[C@@H]3C1

{"bond": "C1-C2", "length_angstrom": 1.523}
{"bond": "C2-C3", "length_angstrom": 1.527}
{"bond": "C3-C4", "length_angstrom": 1.542}
{"bond": "C4-C5", "length_angstrom": 1.538}
{"bond": "C5-C6", "length_angstrom": 1.543}
{"bond": "C6-C7", "length_angstrom": 1.546}
{"bond": "C7-C8", "length_angstrom": 1.533}
{"bond": "C8-S9", "length_angstrom": 1.816}
{"bond": "S9-C10", "length_angstrom": 1.802}
{"bond": "C10-C11", "length_angstrom": 1.518}
{"bond": "C11-C12", "length_angstrom": 1.524}
{"bond": "C12-C13", "length_angstrom": 1.528}
{"bond": "C13-C1", "length_angstrom": 1.524}
{"bond": "C8-C4", "length_angstrom": 1.542}
{"bond": "C12-C4", "length_angstrom": 1.540}

{"angle": "C2-C1-C13", "value_degrees": 110.9}
{"angle": "C1-C2-C3", "value_degrees": 111.5}
{"angle": "C2-C3-C4", "value_degrees": 113.2}
{"angle": "C3-C4-C5", "value_degrees": 110.0}
{"angle": "C3-C4-C8", "value_degrees": 108.0}
{"angle": "C3-C4-C12", "value_degrees": 107.4}
{"angle": "C5-C4-C8", "value_degrees": 101.8}
{"angle": "C5-C4-C12", "value_degrees": 115.7}
{"angle": "C8-C4-C12", "value_degrees": 113.7}
{"angle": "C4-C5-C6", "value_degrees": 105.2}
{"angle": "C5-C6-C7", "value_degrees": 106.4}
{"angle": "C6-C7-C8", "value_degrees": 105.0}
{"angle": "C7-C8-S9", "value_degrees": 105.8}
{"angle": "C7-C8-C4", "value_degrees": 104.2}

## C1CC[C@@]23CCC[C@H]2SCC[C@@H]3C1

{"bond": "C1-C2", "length_angstrom": 1.532}
{"bond": "C2-C3", "length_angstrom": 1.536}
{"bond": "C3-C4", "length_angstrom": 1.535}
{"bond": "C4-C5", "length_angstrom": 1.539}
{"bond": "C5-C6", "length_angstrom": 1.557}
{"bond": "C6-C7", "length_angstrom": 1.557}
{"bond": "C7-C8", "length_angstrom": 1.516}
{"bond": "C8-S9", "length_angstrom": 1.796}
{"bond": "S9-C10", "length_angstrom": 1.842}
{"bond": "C10-C11", "length_angstrom": 1.545}
{"bond": "C11-C12", "length_angstrom": 1.523}
{"bond": "C12-C13", "length_angstrom": 1.521}
{"bond": "C13-C1", "length_angstrom": 1.532}
{"bond": "C8-C4", "length_angstrom": 1.534}
{"bond": "C12-C4", "length_angstrom": 1.537}

{"angle": "C2-C1-C13", "value_degrees": 113.0}
{"angle": "C1-C2-C3", "value_degrees": 114.1}
{"angle": "C2-C3-C4", "value_degrees": 110.2}
{"angle": "C3-C4-C5", "value_degrees": 108.9}
{"angle": "C3-C4-C8", "value_degrees": 115.9}
{"angle": "C3-C4-C12", "value_degrees": 105.5}
{"angle": "C5-C4-C8", "value_degrees": 97.0}
{"angle": "C5-C4-C12", "value_degrees": 120.4}
{"angle": "C8-C4-C12", "value_degrees": 109.6}
{"angle": "C4-C5-C6", "value_degrees": 103.1}
{"angle": "C5-C6-C7", "value_degrees": 106.6}
{"angle": "C6-C7-C8", "value_degrees": 100.6}
{"angle": "C7-C8-S9", "value_degrees": 123.2}
{"angle": "C7-C8-C4", "value_degrees": 104.5}

## C1CC[C@@]23CCC[C@H]2SCC[C@H]3C1

{"bond": "C1-C2", "length_angstrom": 1.525}
{"bond": "C2-C3", "length_angstrom": 1.529}
{"bond": "C3-C4", "length_angstrom": 1.536}
{"bond": "C4-C5", "length_angstrom": 1.538}
{"bond": "C5-C6", "length_angstrom": 1.546}
{"bond": "C6-C7", "length_angstrom": 1.549}
{"bond": "C7-C8", "length_angstrom": 1.524}
{"bond": "C8-S9", "length_angstrom": 1.797}
{"bond": "S9-C10", "length_angstrom": 1.811}
{"bond": "C10-C11", "length_angstrom": 1.523}
{"bond": "C11-C12", "length_angstrom": 1.536}
{"bond": "C12-C13", "length_angstrom": 1.531}
{"bond": "C13-C1", "length_angstrom": 1.527}
{"bond": "C8-C4", "length_angstrom": 1.538}
{"bond": "C12-C4", "length_angstrom": 1.535}

{"angle": "C2-C1-C13", "value_degrees": 110.9}
{"angle": "C1-C2-C3", "value_degrees": 111.8}
{"angle": "C2-C3-C4", "value_degrees": 112.2}
{"angle": "C3-C4-C5", "value_degrees": 110.0}
{"angle": "C3-C4-C8", "value_degrees": 112.9}
{"angle": "C3-C4-C12", "value_degrees": 110.3}
{"angle": "C5-C4-C8", "value_degrees": 98.6}
{"angle": "C5-C4-C12", "value_degrees": 114.4}
{"angle": "C8-C4-C12", "value_degrees": 110.3}
{"angle": "C4-C5-C6", "value_degrees": 104.8}
{"angle": "C5-C6-C7", "value_degrees": 106.0}
{"angle": "C6-C7-C8", "value_degrees": 103.2}
{"angle": "C7-C8-S9", "value_degrees": 115.9}
{"angle": "C7-C8-C4", "value_degrees": 105.0}

## C1CCC23CCCC[C@@H]2CC[C@H]3C1

{"bond": "C1-C2", "length_angstrom": 1.524}
{"bond": "C2-C3", "length_angstrom": 1.525}
{"bond": "C3-C4", "length_angstrom": 1.538}
{"bond": "C4-C5", "length_angstrom": 1.533}
{"bond": "C5-C6", "length_angstrom": 1.525}
{"bond": "C6-C7", "length_angstrom": 1.522}
{"bond": "C7-C8", "length_angstrom": 1.521}
{"bond": "C8-C9", "length_angstrom": 1.530}
{"bond": "C9-C10", "length_angstrom": 1.539}
{"bond": "C10-C11", "length_angstrom": 1.547}
{"bond": "C11-C12", "length_angstrom": 1.541}
{"bond": "C12-C13", "length_angstrom": 1.528}
{"bond": "C13-C1", "length_angstrom": 1.526}
{"bond": "C9-C4", "length_angstrom": 1.543}
{"bond": "C12-C4", "length_angstrom": 1.543}

{"angle": "C2-C1-C13", "value_degrees": 110.9}
{"angle": "C1-C2-C3", "value_degrees": 110.1}
{"angle": "C2-C3-C4", "value_degrees": 113.2}
{"angle": "C3-C4-C5", "value_degrees": 109.3}
{"angle": "C3-C4-C9", "value_degrees": 109.0}
{"angle": "C3-C4-C12", "value_degrees": 109.4}
{"angle": "C5-C4-C9", "value_degrees": 112.9}
{"angle": "C5-C4-C12", "value_degrees": 113.7}
{"angle": "C9-C4-C12", "value_degrees": 102.3}
{"angle": "C4-C5-C6", "value_degrees": 114.4}
{"angle": "C5-C6-C7", "value_degrees": 110.6}
{"angle": "C6-C7-C8", "value_degrees": 109.8}
{"angle": "C7-C8-C9", "value_degrees": 112.7}
{"angle": "C8-C9-C10", "value_degrees": 110.2}